Bonds broken and formed, calculated (isolated molecules, 298.15 K, bond dissociation enthalpies in kJ/mol, from a machine-learned potential, ±2 kJ/mol)

CC(O)[N+](=O)[O-] + F (hydrogen fluoride) -> O=[N+]([O-])C(O)F + C (methane): ΔH 29.0 kJ/mol
  broken: C-C in CC(O)[N+](=O)[O-] 337.5, F-H in F (hydrogen fluoride) 570.3
  formed: C-F in O=[N+]([O-])C(O)F 440.8, C-H in C (methane) 438.0

CC(C)(C)n1cccn1 + Br (hydrogen bromide) -> CC(C)(C)Br + c1cn[nH]c1: ΔH 11.5 kJ/mol
  broken: C-N in CC(C)(C)n1cccn1 399.8, Br-H in Br (hydrogen bromide) 364.7
  formed: C-Br in CC(C)(C)Br 297.3, N-H in c1cn[nH]c1 455.7

COC(=O)CSCCO + Cl (hydrogen chloride) -> OCCCl + COC(=O)CS: ΔH 29.9 kJ/mol
  broken: C-S in COC(=O)CSCCO 325.7, Cl-H in Cl (hydrogen chloride) 431.1
  formed: C-Cl in OCCCl 360.0, S-H in COC(=O)CS 366.9

C=C(C)NC(N)=O + O (water) -> C=C(C)NC(=O)O + N (ammonia): ΔH -5.8 kJ/mol
  broken: C-N in C=C(C)NC(N)=O 399.1, O-H in O (water) 496.4
  formed: C-O in C=C(C)NC(=O)O 452.7, N-H in N (ammonia) 448.6